Distorted molecules: calculated positions (Å) and forces (kJ/mol/Å, ±0.9); atoms in the order of the SMILES, hydrogens last

CC[C@@H](Br)COC(C)=O:

Energy above the relaxed shape: 123.3 kJ/mol

20
positions, forces
C 0.553 0.220 -2.815 2.3 -3.8 -2.3
C -0.204 0.606 -1.555 59.3 85.3 -21.4
C 0.695 0.951 -0.387 -18.7 17.7 -18.3
Br 1.993 3.086 -0.858 -138.6 -224.1 50.0
C -0.057 1.206 0.905 32.2 91.1 0.4
O -0.813 0.046 1.290 7.5 1.2 -26.1
C -0.109 -0.922 1.915 14.4 -11.9 10.6
C -0.998 -2.068 2.290 -4.0 1.7 1.7
O 1.073 -0.851 2.129 -7.2 1.3 -5.7
H -0.136 -0.053 -3.611 -0.9 -1.6 0.2
H 1.206 -0.633 -2.627 -0.4 0.7 -0.8
H 1.171 1.043 -3.168 -0.4 3.5 4.6
H -0.869 1.450 -1.751 -5.2 -4.6 0.2
H -0.835 -0.226 -1.232 4.4 -2.0 19.3
H 1.460 0.195 -0.229 55.0 49.4 -14.5
H 0.631 1.473 1.702 -2.5 0.3 -1.0
H -0.795 1.994 0.766 1.1 -4.4 3.8
H -1.454 -2.484 1.393 0.4 -0.1 0.9
H -1.802 -1.714 2.934 1.4 -0.9 -1.1
H -0.414 -2.826 2.800 -0.2 1.0 -0.6

CSc1cccc(Cc2ccccc2)c1:

Energy above the relaxed shape: 55.2 kJ/mol

29
positions, forces
C -0.099 -3.439 -0.418 -147.8 -19.7 140.4
S 0.048 -3.463 1.403 -4.6 -48.9 -55.5
C -0.223 -1.801 1.809 24.3 25.6 175.1
C -0.143 -1.464 3.235 9.2 -94.9 -265.6
C -0.313 -0.178 3.579 -7.8 173.6 76.1
C -0.600 0.870 2.653 54.0 -240.4 92.6
C -0.689 0.540 1.346 2.2 -52.9 -143.6
C -1.036 1.586 0.323 -129.5 90.7 -15.9
C -0.201 1.544 -0.914 133.8 -21.5 -7.0
C -0.679 1.190 -2.160 -285.3 5.2 97.7
C 0.104 1.109 -3.263 -77.5 -96.9 -253.5
C 1.446 1.316 -3.191 -17.3 56.1 110.1
C 1.975 1.688 -1.970 209.4 2.7 21.7
C 1.189 1.764 -0.839 -47.1 33.2 54.0
C -0.457 -0.805 0.904 -76.2 112.2 20.7
H 0.614 -2.787 -0.803 103.5 117.4 -73.8
H 0.131 -4.424 -0.731 12.3 -95.1 -27.1
H -1.124 -3.177 -0.721 42.8 -3.3 7.3
H 0.122 -2.222 3.938 0.1 -30.7 33.1
H -0.182 0.087 4.621 -10.9 5.3 5.5
H -0.703 1.839 3.013 -24.8 151.4 37.9
H -2.124 1.536 0.036 86.9 -29.3 18.6
H -0.970 2.592 0.780 20.8 -43.3 -6.8
H -1.778 1.011 -2.257 94.3 8.5 4.6
H -0.360 0.813 -4.240 45.5 35.7 100.3
H 2.038 1.264 -4.039 103.9 -15.3 -134.6
H 3.088 1.866 -1.913 -134.0 -13.0 10.7
H 1.627 2.030 0.120 -0.3 -6.2 -15.3
H -0.596 -1.003 -0.147 20.2 -6.6 -7.5

C=C(C)C[C@@H](N=O)c1ccco1:

Energy above the relaxed shape: 415.7 kJ/mol

23
positions, forces
C -0.333 0.562 -2.263 -205.0 383.8 0.5
C 0.408 -0.326 -1.568 -448.7 -16.7 -726.5
C 0.198 -1.654 -2.081 -193.0 -446.1 103.2
C 1.453 -0.138 -0.738 294.1 595.6 397.6
C 0.934 -0.457 0.688 385.3 541.0 -19.6
N 2.168 -0.097 1.648 8.3 -117.3 6.6
O 2.772 -1.070 2.060 -95.3 101.8 -66.5
C -0.203 0.269 1.145 -211.0 274.2 286.7
C -1.274 -0.048 2.097 416.1 515.8 -560.2
C -2.041 1.129 2.070 386.9 -88.5 -27.7
C -1.318 2.138 1.603 53.6 323.7 -218.6
O -0.167 1.769 0.972 -96.4 -371.8 85.0
H -1.314 0.442 -2.953 267.2 -63.6 157.4
H -0.244 1.714 -2.068 15.0 -205.8 -7.2
H 1.017 -2.277 -2.373 120.3 44.1 -76.3
H -0.662 -1.986 -2.729 79.3 132.6 33.8
H -0.020 -2.255 -1.191 -40.3 -35.5 41.4
H 1.642 1.058 -0.781 -13.5 -237.9 49.8
H 2.413 -0.533 -0.998 27.8 -91.1 4.9
H 0.789 -1.399 0.712 -99.7 -652.5 74.0
H -1.508 -0.978 2.244 -143.9 -479.5 125.7
H -2.875 1.234 2.524 -539.8 78.0 282.6
H -1.573 3.240 1.429 33.0 -184.4 53.6

C1=C[C@@H]2[C@H](C=C1)[C@@H]2Cc1ccccc1:

Energy above the relaxed shape: 14.7 kJ/mol

28
positions, forces
C -2.174 -1.868 0.412 2.7 0.8 -3.6
C -1.798 -1.273 -0.738 1.0 -2.2 2.0
C -0.465 -1.462 -1.321 -5.7 -1.8 2.7
C 0.434 -2.530 -0.636 -1.9 -0.5 -0.3
C -0.148 -3.217 0.522 -2.9 1.1 0.4
C -1.331 -2.856 1.057 1.0 -0.8 -1.6
C 0.784 -1.068 -0.577 -267.4 -88.2 217.6
C 0.746 -0.272 0.704 -7.9 -2.3 5.7
C 0.700 1.205 0.415 0.9 -2.2 -1.5
C 1.868 1.902 0.104 -1.3 0.0 0.5
C 1.829 3.255 -0.211 0.5 3.4 -1.3
C 0.614 3.933 -0.222 3.9 -2.1 0.6
C -0.555 3.249 0.089 -5.4 1.2 0.5
C -0.512 1.895 0.405 2.2 0.6 -0.1
H -3.163 -1.690 0.810 -1.0 0.3 1.3
H -2.502 -0.661 -1.286 -0.2 0.5 -0.2
H -0.406 -1.380 -2.398 1.1 -0.1 0.8
H 1.063 -3.133 -1.278 0.2 0.9 0.7
H 0.391 -4.064 0.926 0.6 -1.0 0.6
H -1.712 -3.381 1.921 -0.5 0.1 0.5
H 1.532 -0.815 -1.183 277.7 92.0 -226.0
H 1.637 -0.509 1.290 0.9 -0.1 -0.3
H -0.116 -0.561 1.302 2.0 1.3 0.6
H 2.817 1.379 0.116 -0.1 0.4 0.2
H 2.744 3.781 -0.445 -1.1 -0.9 0.5
H 0.581 4.986 -0.463 -0.1 1.1 -0.5
H -1.503 3.771 0.088 2.2 -1.3 0.3
H -1.423 1.364 0.648 -1.1 -0.4 -0.2

COCCC(=O)/C=C(/O)C(=O)O:

Energy above the relaxed shape: 109.1 kJ/mol

22
positions, forces
C 1.916 -1.713 3.467 -84.2 -402.3 -167.0
O 1.781 -1.665 2.042 29.8 -77.5 -39.9
C 0.780 -0.783 1.568 130.7 238.9 542.3
C 0.739 -0.719 0.160 78.7 -250.7 -369.6
C -0.265 0.214 -0.421 -72.7 174.9 7.6
O -0.923 0.956 0.362 119.1 -161.4 -126.7
C -0.336 0.272 -1.924 59.5 -101.9 221.7
C -1.121 1.026 -2.676 -97.7 188.2 -107.7
O -1.020 0.945 -4.008 -149.8 89.8 -64.9
C -2.132 2.150 -2.296 52.2 -174.2 -2.4
O -2.687 2.652 -3.246 -21.2 53.2 55.9
O -2.373 2.362 -1.030 -317.5 331.0 -353.7
H 2.214 -0.811 3.831 79.5 242.5 119.9
H 0.969 -2.081 3.895 15.4 52.2 10.7
H 2.648 -2.554 3.683 -57.5 129.3 -30.8
H 1.083 0.226 2.033 -54.5 -74.7 -86.8
H -0.155 -0.968 2.082 -53.1 -41.6 -30.9
H 0.515 -1.796 -0.199 12.9 146.6 10.1
H 1.771 -0.546 -0.271 -106.4 11.9 33.9
H 0.291 -0.413 -2.474 16.3 -13.7 14.5
H -1.757 1.569 -4.389 158.3 -114.1 110.3
H -1.861 1.892 -0.446 262.3 -246.3 253.7

C#CCCOC(=O)OCCc1ccccc1:

Energy above the relaxed shape: 228.7 kJ/mol

30
positions, forces
C 0.517 -3.748 1.225 120.0 185.7 -176.1
C 1.032 -2.960 0.466 132.4 65.0 -172.8
C 1.830 -2.083 -0.559 -402.1 61.2 177.5
C 1.247 -2.091 -1.959 -364.9 56.7 283.6
O -0.205 -1.517 -1.870 215.0 -190.0 -25.9
C -0.286 -0.206 -1.836 471.5 34.1 -52.6
O 0.703 0.553 -1.930 -226.6 -113.9 22.0
O -1.520 0.075 -1.715 -218.3 -16.9 -3.9
C -1.856 1.411 -1.604 83.5 243.9 -41.7
C -2.161 1.742 -0.147 -301.8 22.4 -146.7
C -1.060 1.597 0.775 -221.3 -754.7 2.2
C -0.176 2.516 1.046 47.6 409.9 -40.9
C 0.863 2.399 1.833 320.6 -339.7 251.2
C 1.127 1.047 2.381 338.9 464.4 62.8
C 0.371 0.023 2.131 -564.6 -162.3 -293.9
C -0.852 0.253 1.241 357.7 183.0 236.8
H 0.023 -4.360 1.853 -118.2 -151.7 158.6
H 1.767 -1.055 -0.145 47.0 -49.5 -37.9
H 2.784 -2.426 -0.651 269.2 -81.9 22.0
H 1.745 -1.489 -2.619 132.2 124.7 -151.7
H 1.069 -3.083 -2.255 -18.8 -102.0 -74.8
H -0.996 2.017 -1.968 -46.7 -32.7 29.0
H -2.681 1.629 -2.293 -6.6 -27.6 47.3
H -2.566 2.751 -0.138 1.0 24.7 -0.8
H -3.048 1.082 0.071 93.0 51.1 34.0
H -0.369 3.466 0.650 -20.0 140.3 -68.7
H 1.600 3.171 2.001 -22.5 7.4 5.2
H 2.061 0.919 2.948 -53.4 14.2 -2.8
H 0.442 -0.958 2.543 51.5 -39.6 14.2
H -1.422 -0.627 1.101 -95.6 -26.0 -55.0

C=C[C@@H](CN)OC/C=C/C:

Energy above the relaxed shape: 26.7 kJ/mol

25
positions, forces
C -2.456 2.141 -0.080 369.4 -530.9 85.0
C -1.728 1.419 -1.002 -132.4 155.7 83.7
C -0.915 0.189 -0.740 -9.3 13.1 19.5
C -1.439 -0.998 -1.525 -4.9 -1.3 0.8
N -0.619 -2.173 -1.248 -2.3 -1.2 -0.1
O 0.432 0.370 -1.173 -3.5 1.1 -0.1
C 1.183 1.252 -0.361 -0.3 2.7 -1.3
C 1.707 0.637 0.903 1.2 1.9 1.8
C 1.587 -0.642 1.252 0.7 -2.3 1.5
C 2.139 -1.219 2.518 -0.9 2.8 0.6
H -2.999 2.946 -0.293 -197.8 294.5 -83.5
H -2.395 1.737 0.968 -32.2 74.1 -97.4
H -1.740 1.768 -2.030 8.4 -8.2 -8.7
H -0.932 -0.050 0.327 0.4 -1.3 1.2
H -2.461 -1.197 -1.203 0.5 0.4 -0.4
H -1.470 -0.720 -2.585 0.8 0.8 -0.7
H -0.987 -2.979 -1.735 0.3 2.0 0.8
H 0.313 -2.009 -1.604 2.8 0.4 -0.9
H 0.588 2.140 -0.121 0.3 -0.4 0.1
H 2.018 1.586 -0.979 -0.5 -0.3 0.2
H 2.232 1.326 1.560 -0.7 -1.3 -0.8
H 1.053 -1.319 0.595 -0.5 -0.5 -0.5
H 2.834 -2.031 2.304 1.3 -0.9 -0.4
H 1.343 -1.638 3.134 0.1 0.1 -0.1
H 2.664 -0.463 3.101 -0.8 -1.0 -0.4